Bond strengths (calculated, gas phase, 298.15 K, machine-learned potential, ±2 kJ/mol)

NCCNC(=O)NCO

bond: radicals formed, bond dissociation enthalpy (kJ/mol)
C-N: amino radical ([NH2]) + [CH2]CNC(=O)NCO, 369
C-C: [CH2]N + [CH2]NC(=O)NCO, 328
C-N: [CH2]CN + [NH]C(=O)NCO, 396
C-N: [NH]CCN + O=[C]NCO, 408
C-N: NCCN[C]=O + [NH]CO, 403
C-N: [NH]C(=O)NCCN + [CH2]O, 394
C-O: [CH2]NC(=O)NCCN + hydroxyl radical ([OH]), 396
N-H: [NH]CCNC(=O)NCO + hydrogen atom ([H]), 417
C-H: N[CH]CNC(=O)NCO + hydrogen atom ([H]), 382
C-H: NC[CH]NC(=O)NCO + hydrogen atom ([H]), 389
N-H: NCC[N]C(=O)NCO + hydrogen atom ([H]), 439
N-H: NCCNC(=O)[N]CO + hydrogen atom ([H]), 436
C-H: NCCNC(=O)N[CH]O + hydrogen atom ([H]), 408
O-H: NCCNC(=O)NC[O] + hydrogen atom ([H]), 452

NCCNC(=O)NCS

C-N: amino radical ([NH2]) + [CH2]CNC(=O)NCS, 361
C-C: [CH2]N + [CH2]NC(=O)NCS, 320
C-N: [CH2]CN + [NH]C(=O)NCS, 385
C-N: [NH]CCN + O=[C]NCS, 397
C-N: NCCN[C]=O + [NH]CS, 388
C-N: [NH]C(=O)NCCN + [CH2]S, 352
C-S: [CH2]NC(=O)NCCN + sulfanyl radical ([SH]), 286
N-H: [NH]CCNC(=O)NCS + hydrogen atom ([H]), 412
C-H: N[CH]CNC(=O)NCS + hydrogen atom ([H]), 394
C-H: NC[CH]NC(=O)NCS + hydrogen atom ([H]), 383
N-H: NCC[N]C(=O)NCS + hydrogen atom ([H]), 427
N-H: NCCNC(=O)[N]CS + hydrogen atom ([H]), 422
C-H: NCCNC(=O)N[CH]S + hydrogen atom ([H]), 380
S-H: NCCNC(=O)NC[S] + hydrogen atom ([H]), 360